Heats of reaction, computed (isolated molecules, 298.15 K, from a machine-learned potential, ±0.02 eV)

{"reaction": "C=C(C)CON=O + chlorine, ClCl → C=C(C)C(Cl)ON=O + hydrogen chloride, Cl", "type": "chlorination of a saturated carbon", "reaction_enthalpy_ev": -1.316}
{"reaction": "C=C(C)CON=O + hydrogen, [H][H] → CC(C)CON=O", "type": "hydrogenation of the C=C bond", "reaction_enthalpy_ev": -1.282}
{"reaction": "C=C(C)CON=O + 1,3-butadiene, C=CC=C → CC1(CON=O)CC=CCC1", "type": "Diels-Alder reaction with 1,3-butadiene", "reaction_enthalpy_ev": -1.697}
{"reaction": "C=C(C)CON=O + bromine, BrBr → CC(Br)(CBr)CON=O", "type": "addition of bromine to the C=C bond", "reaction_enthalpy_ev": -1.219}